Relaxed molecules, calculated positions (Å). Atoms in no particular order

atom x y z
C1 1.947 1.353 -2.322
H2 1.600 1.172 -3.337
C3 -1.320 0.681 0.611
H4 -1.047 2.741 0.208
H5 0.369 1.992 0.956
H6 0.899 3.371 -2.351
H7 -0.640 1.467 -1.870
N8 -0.867 -0.098 1.626
H9 -1.248 -1.575 3.015
H10 0.826 -2.052 0.699
H11 -1.604 -2.193 0.055
H12 1.821 2.992 -0.881
C13 -0.430 1.843 0.226
C14 0.168 1.593 -1.146
O15 -2.362 0.445 0.022
C16 -1.556 -1.320 2.000
H17 0.029 0.107 2.022
C18 1.200 0.454 -1.312
C19 0.197 -2.880 1.030
H20 0.536 -3.187 2.020
C21 1.231 2.568 -1.695
H22 0.843 -0.518 -1.646
H23 0.365 -3.712 0.348
H24 -2.622 -1.105 2.010
H25 3.035 1.338 -2.311
H26 -1.882 -3.327 1.364
H27 1.782 0.327 -0.398
C28 -1.270 -2.479 1.054

Bonds of each atom but hydrogen, with their lengths:
C1: H2 1.088, C18 1.545, C21 1.543, H25 1.088
C3: N8 1.357, C13 1.513, O15 1.220
N8: C3 1.357, C16 1.452, H17 1.001
C13: C3 1.513, H4 1.090, H5 1.092, C14 1.517
C14: H7 1.092, C13 1.517, C18 1.546, C21 1.543
O15: C3 1.220
C16: N8 1.452, H9 1.091, H24 1.088, C28 1.523
C18: C1 1.545, C14 1.546, H22 1.088, H27 1.091
C19: H10 1.091, H20 1.091, H23 1.089, C28 1.521
C21: C1 1.543, H6 1.089, H12 1.091, C14 1.543
C28: H11 1.091, C16 1.523, C19 1.521, H26 1.091

Double bond: C3=O15

SMILES: CCCNC(=O)CC1CCC1

Atoms in the order of the SMILES: C19, C28, C16, N8, C3, O15, C13, C14, C21, C1, C18

atom x y z
H1 2.377 -2.665 0.850
C2 0.972 1.054 -1.194
C3 0.020 -0.117 0.660
H4 1.347 2.060 -1.387
C5 1.244 -0.897 1.022
H6 1.931 -0.410 1.706
H7 -1.956 0.674 -3.057
H8 0.367 -0.011 -3.058
H9 -1.245 1.900 -0.632
H10 -1.678 0.837 1.574
N11 -1.730 -1.940 3.046
H12 1.827 0.378 -1.148
H13 -0.236 0.799 2.592
C14 0.007 0.616 -2.257
C15 -0.832 0.224 1.882
H16 -0.582 -0.685 -0.057
C17 1.494 -2.118 0.555
C18 -1.279 0.982 -2.274
H19 0.808 -2.604 -0.127
C20 -1.336 -0.979 2.541
O21 -1.889 1.752 -1.341
O22 0.363 1.150 0.102

Bonds of each atom but hydrogen, with their lengths:
C2: H4 1.091, H12 1.091, C14 1.501, O22 1.435
C3: C5 1.496, C15 1.528, H16 1.095, O22 1.426
C5: C3 1.496, H6 1.085, C17 1.331
N11: C20 1.155
C14: C2 1.501, H8 1.079, C18 1.337
C15: C3 1.528, H10 1.089, H13 1.091, C20 1.461
C17: H1 1.080, C5 1.331, H19 1.083
C18: H7 1.080, C14 1.337, O21 1.355
C20: N11 1.155, C15 1.461
O21: H9 0.969, C18 1.355
O22: C2 1.435, C3 1.426

Double bonds: C5=C17, C14=C18
Triple bond: N11#C20

C3 [C@@H]: H16, C15, O22 clockwise seen from C5
C14=C18 Z: C2 and O21 on the same side

SMILES: C=C[C@@H](CC#N)OC/C=C\O

Atoms in the order of the SMILES: C17, C5, C3, C15, C20, N11, O22, C2, C14, C18, O21